Proton affinities, calculated (isolated molecules, 298.15 K, ±0.02 eV)

**O=[N+]([O-])NCC=CCF**

ion formed: atom, proton affinity (eV)
- O=[N+]([O-])[NH2+]CC=CCF: N, 8.380

**OCCC=CCC1CC1**

- [OH2+]CCC=CCC1CC1: O, 8.510

**OCCC=CCCO**

- OCCC=CCC[OH2+]: O, 9.067

**SCC=CCS**

- SCC=CC[SH2+]: S, 8.235

**BrCC=NCBr**

- BrCC=[NH+]CBr: N, 9.207

**BrCC=NCC1CC1**

- BrCC=[NH+]CC1CC1: N, 9.699

**C#CCC=NCC(=O)O**

- C#CCC=[NH+]CC(=O)O: N, 9.660

**C#CCC=NCC(C)=O**

- C#CCC=[NH+]CC(C)=O: N, 9.806

**C#CCC=NCC=C**

- C#CCC=[NH+]CC=C: N, 9.804

**C#CCC=NCCN**

- C#CCC=[NH+]CCN: N, 10.041
- C#CCC=NCC[NH3+]: N, 9.858

**C#CCC=NCCO**

- C#CCC=[NH+]CCO: N, 9.866

**C#CCC=NCCl**

- C#CCC=[NH+]CCl: N, 9.401